Conformers, calculated (gas phase, atoms numbered as in the SMILES, hydrogens last, ±0.1 kcal/mol)

NCc1ncccc1CO

{"conformer": "1", "shape": "H11-N1-C2-C3 63°; N1-C2-C3-N4 -107°; C7-C8-C9-O10 104°; C8-C9-O10-H20 56°; hydrogen bond O10-H···N1 1.94 Å", "delta_e_kcal_per_mol": 0.00}
{"conformer": "2", "shape": "H11-N1-C2-C3 57°; N1-C2-C3-N4 -131°; C7-C8-C9-O10 -147°; C8-C9-O10-H20 -75°; hydrogen bond O10-H···N1 1.92 Å", "delta_e_kcal_per_mol": 2.74}
{"conformer": "3", "shape": "H11-N1-C2-C3 59°; N1-C2-C3-N4 85°; C7-C8-C9-O10 -113°; C8-C9-O10-H20 -175°", "delta_e_kcal_per_mol": 4.19}
{"conformer": "4", "shape": "H11-N1-C2-C3 65°; N1-C2-C3-N4 -115°; C7-C8-C9-O10 -16°; C8-C9-O10-H20 172°", "delta_e_kcal_per_mol": 4.62}
{"conformer": "5", "shape": "H11-N1-C2-C3 56°; N1-C2-C3-N4 0°; C7-C8-C9-O10 0°; C8-C9-O10-H20 180°", "delta_e_kcal_per_mol": 4.64}

CCC(=O)[C@@]1(NO)CO[C@@H]2N[C@@H](NC(C)=O)[C@@H](NC)[C@@]2(Br)C1

{"conformer": "1", "shape": "C1-C2-C3-O4 -11°; C2-C3-C5-N6 32°; C3-C5-N6-O7 68°; C5-N6-O7-H29 -136°; N11-C12-N13-C14 -167°; C3 on C5 equatorial; N6 on C5 axial; N11 on C10 equatorial; C17 on C20 equatorial; Br21 on C20 axial", "delta_e_kcal_per_mol": 0.00}
{"conformer": "2", "shape": "C1-C2-C3-O4 -10°; C2-C3-C5-N6 33°; C3-C5-N6-O7 67°; C5-N6-O7-H29 -136°; N11-C12-N13-C14 -165°; C3 on C5 equatorial; N6 on C5 axial; N11 on C10 equatorial; C17 on C20 equatorial; Br21 on C20 axial", "delta_e_kcal_per_mol": 0.04}
{"conformer": "3", "shape": "C1-C2-C3-O4 -46°; C2-C3-C5-N6 -36°; C3-C5-N6-O7 -67°; C5-N6-O7-H29 133°; N11-C12-N13-C14 -65°; C3 on C5 equatorial; N6 on C5 axial; N11 on C10 equatorial; C17 on C20 equatorial; Br21 on C20 axial; hydrogen bond N13-H···N18 2.07 Å", "delta_e_kcal_per_mol": 3.81}
{"conformer": "4", "shape": "C1-C2-C3-O4 -10°; C2-C3-C5-N6 35°; C3-C5-N6-O7 67°; C5-N6-O7-H29 -135°; N11-C12-N13-C14 -159°; C3 on C5 equatorial; N6 on C5 axial; N11 on C10 equatorial; C17 on C20 equatorial; Br21 on C20 axial", "delta_e_kcal_per_mol": 4.21}
{"conformer": "5", "shape": "C1-C2-C3-O4 27°; C2-C3-C5-N6 -172°; C3-C5-N6-O7 65°; C5-N6-O7-H29 -98°; N11-C12-N13-C14 47°; C3 on C5 equatorial; N6 on C5 axial; N11 on C10 equatorial; C17 on C20 equatorial; Br21 on C20 axial; hydrogen bond O7-H···O4 2.28 Å; hydrogen bond N18-H···O16 2.04 Å", "delta_e_kcal_per_mol": 5.39}

CCC(=O)[C@@]1(NO)CO[C@@H]2N[C@@H](NC(C)=O)[C@@H](NC)[C@]2(Br)C1

{"conformer": "1", "shape": "C1-C2-C3-O4 -7°; C2-C3-C5-N6 38°; C3-C5-N6-O7 50°; C5-N6-O7-H29 121°; N11-C12-N13-C14 -134°; C3 on C5 equatorial; N6 on C5 axial; N11 on C10 equatorial; C17 on C20 axial; Br21 on C20 equatorial", "delta_e_kcal_per_mol": 0.00}
{"conformer": "2", "shape": "C1-C2-C3-O4 1°; C2-C3-C5-N6 -146°; C3-C5-N6-O7 62°; C5-N6-O7-H29 125°; N11-C12-N13-C14 -162°; C3 on C5 equatorial; N6 on C5 axial; N11 on C10 equatorial; C17 on C20 axial; Br21 on C20 equatorial; hydrogen bond N18-H···O16 2.23 Å", "delta_e_kcal_per_mol": 4.35}
{"conformer": "3", "shape": "C1-C2-C3-O4 89°; C2-C3-C5-N6 -152°; C3-C5-N6-O7 67°; C5-N6-O7-H29 129°; N11-C12-N13-C14 -58°; hydrogen bond N11-H···O16 2.30 Å", "delta_e_kcal_per_mol": 4.72}
{"conformer": "4", "shape": "C1-C2-C3-O4 0°; C2-C3-C5-N6 89°; C3-C5-N6-O7 -65°; C5-N6-O7-H29 -128°; N11-C12-N13-C14 -67°", "delta_e_kcal_per_mol": 8.01}
{"conformer": "5", "shape": "C1-C2-C3-O4 69°; C2-C3-C5-N6 -76°; C3-C5-N6-O7 -79°; C5-N6-O7-H29 117°; N11-C12-N13-C14 -61°", "delta_e_kcal_per_mol": 8.80}

CCC(=O)[C@@]1(NO)CO[C@@H]2N[C@@H](NC(C)=O)[C@H](NC)[C@]2(Br)C1

{"conformer": "1", "shape": "C1-C2-C3-O4 7°; C2-C3-C5-N6 -24°; C3-C5-N6-O7 -74°; C5-N6-O7-H29 137°; N11-C12-N13-C14 -129°; C3 on C5 equatorial; N6 on C5 axial; N11 on C10 equatorial; C17 on C20 axial; Br21 on C20 equatorial; hydrogen bond N6-H···N18 2.09 Å; hydrogen bond N18-H···O7 2.20 Å", "delta_e_kcal_per_mol": 0.00}
{"conformer": "2", "shape": "C1-C2-C3-O4 10°; C2-C3-C5-N6 -120°; C3-C5-N6-O7 56°; C5-N6-O7-H29 130°; N11-C12-N13-C14 -141°; C3 on C5 axial; N6 on C5 equatorial; N11 on C10 axial; C17 on C20 equatorial; Br21 on C20 axial", "delta_e_kcal_per_mol": 5.66}
{"conformer": "3", "shape": "C1-C2-C3-O4 -20°; C2-C3-C5-N6 57°; C3-C5-N6-O7 44°; C5-N6-O7-H29 119°; N11-C12-N13-C14 61°; C3 on C5 axial; N6 on C5 equatorial; N11 on C10 axial; C17 on C20 equatorial; Br21 on C20 axial", "delta_e_kcal_per_mol": 6.77}
{"conformer": "4", "shape": "C1-C2-C3-O4 9°; C2-C3-C5-N6 -174°; C3-C5-N6-O7 69°; C5-N6-O7-H29 -97°; N11-C12-N13-C14 -168°; hydrogen bond N6-H···N18 2.09 Å; hydrogen bond O7-H···O4 2.29 Å", "delta_e_kcal_per_mol": 7.53}
{"conformer": "5", "shape": "C1-C2-C3-O4 13°; C2-C3-C5-N6 59°; C3-C5-N6-O7 64°; C5-N6-O7-H29 -127°; N11-C12-N13-C14 52°", "delta_e_kcal_per_mol": 8.64}

CCC(=O)[C@@]1(NO)CO[C@@H]2N[C@H](NC(C)=O)[C@@H](NC)[C@]2(Br)C1

{"conformer": "1", "shape": "C1-C2-C3-O4 2°; C2-C3-C5-N6 131°; C3-C5-N6-O7 -55°; C5-N6-O7-H29 -125°; N11-C12-N13-C14 122°", "delta_e_kcal_per_mol": 0.00}
{"conformer": "2", "shape": "C1-C2-C3-O4 15°; C2-C3-C5-N6 -164°; C3-C5-N6-O7 57°; C5-N6-O7-H29 -68°; N11-C12-N13-C14 127°; C3 on C5 equatorial; N6 on C5 axial; N11 on C10 equatorial; C17 on C20 axial; Br21 on C20 equatorial; hydrogen bond O7-H···O4 2.09 Å", "delta_e_kcal_per_mol": 0.62}
{"conformer": "3", "shape": "C1-C2-C3-O4 -12°; C2-C3-C5-N6 49°; C3-C5-N6-O7 176°; C5-N6-O7-H29 124°; N11-C12-N13-C14 162°; hydrogen bond N18-H···O16 2.09 Å", "delta_e_kcal_per_mol": 1.55}
{"conformer": "4", "shape": "C1-C2-C3-O4 -15°; C2-C3-C5-N6 50°; C3-C5-N6-O7 176°; C5-N6-O7-H29 124°; N11-C12-N13-C14 130°", "delta_e_kcal_per_mol": 2.40}
{"conformer": "5", "shape": "C1-C2-C3-O4 -110°; C2-C3-C5-N6 25°; C3-C5-N6-O7 67°; C5-N6-O7-H29 -138°; N11-C12-N13-C14 135°; C3 on C5 equatorial; N6 on C5 axial; N11 on C10 equatorial; C17 on C20 axial; Br21 on C20 equatorial", "delta_e_kcal_per_mol": 3.05}

CP(C)[C@@H]1CN[C@@H](C(=O)O)C1

{"conformer": "1", "shape": "C1-P2-C4-C5 -171°; N6-C7-C8-O9 175°; C7-C8-O10-H23 1°; hydrogen bond O10-H···N6 1.87 Å", "delta_e_kcal_per_mol": 0.00}
{"conformer": "2", "shape": "C1-P2-C4-C5 -176°; N6-C7-C8-O9 168°; C7-C8-O10-H23 3°; hydrogen bond O10-H···N6 1.89 Å", "delta_e_kcal_per_mol": 0.58}
{"conformer": "3", "shape": "C1-P2-C4-C5 79°; N6-C7-C8-O9 175°; C7-C8-O10-H23 1°; hydrogen bond O10-H···N6 1.87 Å", "delta_e_kcal_per_mol": 1.42}
{"conformer": "4", "shape": "C1-P2-C4-C5 -173°; N6-C7-C8-O9 13°; C7-C8-O10-H23 -179°; hydrogen bond N6-H···O9 2.20 Å", "delta_e_kcal_per_mol": 1.66}